**Geometry, computed (gas phase, Å, at the energy minimum)**

19
C5H9NO4
O -0.951 -1.210 0.520
C -0.696 -0.118 1.346
H -2.847 0.130 1.611
C 0.943 0.303 -1.185
C -1.898 0.573 1.866
C -0.999 -0.208 2.809
H -0.179 -1.783 0.528
H -1.863 1.649 1.918
H 2.430 0.011 -3.304
O 1.617 -0.651 -0.888
C 1.352 -0.010 -3.438
H 1.278 0.113 1.047
O 0.327 1.129 -0.326
N 0.441 0.695 1.042
O 0.709 0.751 -2.408
H -0.379 0.352 3.492
H 1.072 0.473 -4.366
H 1.003 -1.038 -3.419
H -1.361 -1.162 3.156
SMILES: COC(=O)ONC1(O)CC1

43
C14H25NO3
C -2.335 0.808 -1.461
C -1.372 -1.093 -0.079
C -3.837 -0.957 -0.518
H -1.216 -1.682 -0.989
C -0.068 -0.401 0.300
H 0.705 -2.050 1.435
O 3.580 1.864 2.047
H 1.154 -3.284 -0.663
H 7.213 2.421 2.405
H -5.672 1.550 -2.045
H -5.941 -0.661 -0.910
O 4.153 0.548 0.292
H -4.006 -1.622 0.332
H 5.811 2.006 3.429
H -2.688 0.443 0.615
H -4.711 0.307 -2.829
C 1.019 -1.411 0.606
H 2.760 -0.834 1.947
H -0.238 0.240 1.172
H -3.365 2.364 -2.547
H -5.230 0.529 0.166
C -4.813 0.891 -1.909
C 1.583 -2.293 -0.532
C -3.545 1.708 -1.694
C 4.404 1.354 1.333
O 5.719 1.509 1.415
H -1.449 1.420 -1.285
C -2.556 -0.156 -0.296
C -5.048 -0.058 -0.740
C 6.132 2.392 2.466
H 3.839 -2.039 -0.497
N 2.746 0.261 0.131
H 3.153 -3.017 0.821
H 1.561 -1.759 -1.481
H -3.681 2.355 -0.822
H 2.289 1.040 0.602
H 5.711 3.381 2.313
H -3.699 -1.598 -1.397
H -1.632 -1.808 0.709
C 2.971 -2.188 0.139
C 2.470 -0.948 0.900
H 0.264 0.244 -0.516
H -2.140 0.221 -2.366
SMILES: COC(=O)ON[C@@H]1CC[C@@H]1CCC1CCCCC1

43
C14H25NO3
H 0.488 3.635 0.826
C 0.993 -3.090 2.080
H -0.818 2.293 -1.520
C 1.097 2.920 0.260
H 1.238 3.346 -0.736
H -0.265 -0.857 -1.046
H -0.475 1.634 2.141
H -1.575 -1.928 -4.307
H -0.353 0.019 1.467
H -0.219 -2.323 -3.224
H -2.776 0.858 -1.283
C -0.766 -0.214 -3.042
H 3.232 1.969 2.815
H 0.933 0.920 -0.455
H 0.243 0.138 -3.246
H 2.114 0.087 1.671
H 2.956 3.702 1.035
O 0.642 -3.361 0.716
H 3.076 2.090 0.350
H -1.484 0.464 -3.507
H -2.628 -2.753 -0.505
N -2.107 -2.947 -1.359
C 0.327 1.604 0.153
C 0.163 0.979 1.537
C -1.957 -1.702 -2.094
C 1.507 0.800 2.238
H 0.927 -2.024 2.282
C -1.094 -1.690 -3.362
C -0.588 -2.986 0.395
H 2.013 -3.438 2.187
C 2.263 2.120 2.337
O -1.378 -2.434 1.119
H 1.699 2.810 2.973
C -1.151 -0.491 -1.569
H -2.162 0.153 0.201
C -1.011 1.828 -0.548
C -1.858 0.574 -0.760
C 2.441 2.743 0.957
O -0.808 -3.348 -0.875
H -1.587 2.556 0.033
H 0.330 -3.629 2.752
H 1.359 0.371 3.232
H -2.981 -1.395 -2.321
SMILES: COC(=O)ON[C@@H]1CC[C@H]1CCC1CCCCC1

34
C15H13NO5
H 2.522 3.686 -2.704
C -0.876 0.132 2.019
O 1.133 -0.589 -2.870
C 1.355 0.692 -2.429
H -2.778 -1.734 4.864
H -0.866 1.791 3.394
H 1.272 3.223 -0.357
C -0.155 0.879 0.989
C -1.846 0.099 4.245
C -2.252 -1.222 4.073
O -2.766 0.103 6.422
H -2.279 -2.887 2.723
H 0.006 -0.619 -0.481
H 2.534 -2.757 -5.690
H 0.964 -2.217 -6.317
N 2.019 1.655 -3.119
C 0.951 1.170 -1.203
C -2.113 0.842 5.500
H 2.372 1.525 -4.049
O 1.136 -2.229 -4.248
C 1.407 2.527 -1.166
O -1.793 1.986 5.706
H 1.098 -3.800 -5.503
C -1.292 -1.198 1.859
C 1.460 -2.780 -5.532
H 0.083 1.906 1.245
C -1.167 0.765 3.228
O 2.037 -0.282 -4.934
C 2.049 2.791 -2.343
C -1.968 -1.863 2.870
C 0.231 0.406 -0.209
C 1.491 -0.963 -4.103
H -1.086 -1.720 0.935
H -2.882 0.682 7.185
SMILES: COC(=O)Oc1[nH]ccc1/C=C/c1cccc(C(=O)O)c1

34
C15H13NO5
C 1.180 -0.242 -1.442
H 1.025 -1.912 -3.439
H -0.760 -1.905 -3.347
H -1.855 2.562 1.691
H 0.153 3.755 1.791
C -0.944 2.026 1.451
C -0.394 -1.714 1.276
C -0.220 -0.373 1.597
O 2.140 -0.944 -1.261
C 2.779 2.588 1.695
O 1.000 0.996 -0.948
H 0.208 -2.588 -2.012
O -3.558 -2.830 -1.139
H 0.307 -2.448 1.646
C 1.532 2.252 1.078
C 1.862 1.447 0.015
C -1.467 -2.114 0.488
C 0.163 -1.825 -2.784
O 0.125 -0.523 -2.185
H -4.354 -2.948 -1.671
N 3.211 1.282 -0.049
C -3.534 -1.519 -0.810
H 2.905 3.213 2.562
H -2.919 0.906 -0.005
O -4.382 -0.751 -1.188
C 0.206 2.721 1.468
H -1.610 -3.154 0.234
C -1.113 0.599 1.130
H 0.614 -0.071 2.215
H 4.841 1.931 1.166
C -2.373 -1.156 0.036
C 3.780 1.963 1.001
H 3.652 0.590 -0.626
C -2.202 0.186 0.365
SMILES: COC(=O)Oc1[nH]ccc1/C=C\c1cccc(C(=O)O)c1

29
C11H6FN5O5S
N 2.425 -3.464 1.331
H -4.522 4.210 0.153
C -2.064 2.313 -0.548
O -1.079 2.898 -0.202
C 1.193 -1.342 1.371
H -1.190 -0.173 3.212
H -3.063 3.999 1.162
N 2.690 -1.658 -1.293
C 1.532 -1.020 -1.121
C -3.457 4.011 0.150
C 0.821 -0.836 0.117
C -0.212 0.261 -2.326
H 1.355 -4.854 0.707
N 1.766 -0.721 -3.405
C -0.873 0.453 -1.161
N 0.489 -1.104 2.466
N -1.096 0.141 1.189
O 3.467 -1.578 2.034
O 1.195 -3.914 0.812
C -0.621 -0.365 2.313
S 3.036 -1.563 -2.866
H 4.169 -2.234 2.116
F -0.665 0.757 -3.463
C 1.012 -0.482 -2.336
C -0.371 -0.091 0.083
C 2.385 -2.214 1.555
O -2.078 1.102 -1.163
H -2.927 4.753 -0.439
O -3.317 2.714 -0.447
SMILES: COC(=O)Oc1c(F)c2nsnc2c2c(/C(O)=N\O)ncnc12